Isomers of C6H15FSSi, calculated (isolated molecules, 298.15 K, from a machine-learned potential, ±0.018 eV):

isomer: enthalpy above the lowest of these (eV)
- C[Si](C)(C)CSCCF: 0.136
- CS[C@@H](F)C[Si](C)(C)C: 0.000